**Enthalpies of isomers, calculated (isolated molecules, 298.15 K)**

**C8H14O3S (±2 kJ/mol)**

isomer: ΔH relative to the lowest isomer listed (kJ/mol)
CC#CCC(OC)(OC)[S@@](C)=O: 318.6
CC(=O)OCC(=S)OCC(C)C: 11.6
CC(C)/C(O)=C/C(=O)C[S@@](C)=O: 68.9
CO[C@]12CC[C@@]1(S(C)(=O)=O)CC2: 212.2
COC(=O)[C@@H]1CSC[C@H]1CCO: 0.0

**C6H9NO2S (±1.9 kJ/mol)**

CS(=O)(=O)N1C=CC=CC1: 23.9
CS(=O)(=O)C1C=CNC=C1: 0.0
O=[N+]([O-])[C@@H]1C=CCC[C@H]1S: 188.5

**C16H14S (±1.1 kJ/mol)**

c1ccc([C@H]2C=C[C@H](c3cccs3)C=C2)cc1: 1.6
c1ccc([C@H]2C=C[C@@H](c3cccs3)C=C2)cc1: 0.0

**C18H22O3S (±4 kJ/mol)**

OCCc1cccc(CCSc2cccc(CC(O)O)c2)c1: 0.0
CS(=O)(=O)C#Cc1ccccc1OC[C@@H]1CC[C@H]2CCC[C@H]21: 251.9